Reaction enthalpies from bond strengths (calculated, gas phase, 298.15 K, bond dissociation enthalpies in kcal/mol, from a machine-learned potential, ±0.6 kcal/mol)

CC(C)c1cccc(O)n1 + hydrogen sulfide (S) → Oc1cccc(S)n1 + propane (CCC); broken C-C in CC(C)c1cccc(O)n1 99.2, S-H in hydrogen sulfide (S) 90.9; formed C-S in Oc1cccc(S)n1 85.8, C-H in propane (CCC) 98.4; ΔH 190.1 - 184.2 = 5.9 kcal/mol

CCc1cccc(C(F)(F)F)n1 + hydrogen chloride (Cl) → FC(F)(F)c1cccc(Cl)n1 + ethane (CC); broken C-C in CCc1cccc(C(F)(F)F)n1 100.3, Cl-H in hydrogen chloride (Cl) 103.0; formed C-Cl in FC(F)(F)c1cccc(Cl)n1 92.8, C-H in ethane (CC) 101.0; ΔH 203.3 - 193.8 = 9.5 kcal/mol

CCc1cccc(C(N)=O)n1 + chlorine (ClCl) → hydrogen chloride (Cl) + NC(=O)c1cccc(CCCl)n1; broken H-C in CCc1cccc(C(N)=O)n1 101.9, Cl-Cl in chlorine (ClCl) 57.8; formed H-Cl in hydrogen chloride (Cl) 103.0, C-Cl in NC(=O)c1cccc(CCCl)n1 85.4; ΔH 159.7 - 188.4 = -28.7 kcal/mol